**Conformers, computed (gas phase, atoms numbered as in the SMILES, hydrogens last, from a machine-learned potential, ±0.1 kcal/mol)**

C=Cc1ccc(S(C)(=O)=O)nn1

conformer: shape | energy above the lowest (kcal/mol)
1: C1-C2-C3-C4 -2°; C5-C6-S7-C8 -144° | 0.00
2: C1-C2-C3-C4 -179°; C5-C6-S7-C8 139° | 0.02

CNc1nc([C@@H](O)NOC#CCl)c(/C=N/O)n1C(C)(C)C

1: C1-N2-C3-N4 -11°; N4-C5-C6-O7 -15°; C5-C6-O7-H27 19°; C5-C6-N8-O9 -61°; C6-N8-O9-C10 109°; hydrogen bond O7-H···N4 2.02 Å | 0.00
2: C1-N2-C3-N4 -8°; N4-C5-C6-O7 -20°; C5-C6-O7-H27 23°; C5-C6-N8-O9 -62°; C6-N8-O9-C10 108°; hydrogen bond O7-H···N4 2.07 Å | 0.80
3: C1-N2-C3-N4 6°; N4-C5-C6-O7 -29°; C5-C6-O7-H27 30°; C5-C6-N8-O9 -63°; C6-N8-O9-C10 102°; hydrogen bond O7-H···N4 2.15 Å | 1.53
4: C1-N2-C3-N4 7°; N4-C5-C6-O7 129°; C5-C6-O7-H27 179°; C5-C6-N8-O9 -177°; C6-N8-O9-C10 -109°; hydrogen bond N8-H···N15 2.15 Å | 3.35
5: C1-N2-C3-N4 -100°; N4-C5-C6-O7 153°; C5-C6-O7-H27 48°; C5-C6-N8-O9 -67°; C6-N8-O9-C10 107°; hydrogen bond O7-H···N15 1.84 Å | 3.58

CNc1nc([C@@H](O)NOC#CCl)c(/C=N\O)n1C(C)(C)C

1: C1-N2-C3-N4 -8°; N4-C5-C6-O7 -28°; C5-C6-O7-H27 28°; C5-C6-N8-O9 -64°; C6-N8-O9-C10 101°; hydrogen bond O7-H···N4 2.11 Å | 0.00
2: C1-N2-C3-N4 4°; N4-C5-C6-O7 -36°; C5-C6-O7-H27 43°; C5-C6-N8-O9 164°; C6-N8-O9-C10 119°; hydrogen bond N8-H···O16 2.21 Å | 1.25
3: C1-N2-C3-N4 -7°; N4-C5-C6-O7 -29°; C5-C6-O7-H27 23°; C5-C6-N8-O9 -180°; C6-N8-O9-C10 -101°; hydrogen bond O7-H···N4 2.10 Å | 2.42

C[C@@H](CC#N)c1n[nH]c(Br)n1

1: C1-C2-C3-C4 -61°; C1-C2-C6-N7 110° | 0.00
2: C1-C2-C3-C4 -61°; C1-C2-C6-N7 -120° | 0.11
3: C1-C2-C3-C4 61°; C1-C2-C6-N7 4° | 0.12
4: C1-C2-C3-C4 -178°; C1-C2-C6-N7 110° | 0.15
5: C1-C2-C3-C4 58°; C1-C2-C6-N7 -139° | 0.59

C=C[C@@H]1C[C@@H](C[C@H](O)Br)[C@@H]([C@@H](CO)C(=O)NC2CCCCC2)C1

1: C1-C2-C3-C4 126°; C4-C5-C6-C7 -84°; C5-C6-C7-O8 -169°; C6-C7-O8-H34 -51°; C5-C10-C11-C12 163°; N16 on C17 equatorial; hydrogen bond N16-H···O13 2.17 Å | 0.00
2: C1-C2-C3-C4 -8°; C4-C5-C6-C7 -175°; C5-C6-C7-O8 -178°; C6-C7-O8-H34 -49°; C5-C10-C11-C12 157°; N16 on C17 equatorial | 1.21
3: C1-C2-C3-C4 -124°; C4-C5-C6-C7 -154°; C5-C6-C7-O8 52°; C6-C7-O8-H34 173°; C5-C10-C11-C12 65°; hydrogen bond O13-H···O15 2.15 Å | 3.21
4: C1-C2-C3-C4 2°; C4-C5-C6-C7 -94°; C5-C6-C7-O8 -174°; C6-C7-O8-H34 -180°; C5-C10-C11-C12 -57°; N16 on C17 equatorial | 6.57
5: C1-C2-C3-C4 -119°; C4-C5-C6-C7 -161°; C5-C6-C7-O8 -85°; C6-C7-O8-H34 108°; C5-C10-C11-C12 177°; hydrogen bond O8-H···O15 1.75 Å | 6.78

CP(C)[C@@H]1CC[C@@H](C(=O)O)C1=O

1: C1-P2-C4-C5 -164°; C6-C7-C8-O9 -24°; C7-C8-O10-H25 -12°; hydrogen bond O10-H···O12 1.83 Å | 0.00
2: C1-P2-C4-C5 -76°; C6-C7-C8-O9 -17°; C7-C8-O10-H25 -12°; hydrogen bond O10-H···O12 1.90 Å | 0.11
3: C1-P2-C4-C5 82°; C6-C7-C8-O9 -29°; C7-C8-O10-H25 -11°; hydrogen bond O10-H···O12 1.79 Å | 0.11
4: C1-P2-C4-C5 -175°; C6-C7-C8-O9 26°; C7-C8-O10-H25 -176° | 0.76
5: C1-P2-C4-C5 -175°; C6-C7-C8-O9 -123°; C7-C8-O10-H25 179° | 1.63